**Bond lengths and angles (calculated, isolated molecules, atoms numbered as in the SMILES, hydrogens last)**

CS(=O)(=O)C[C@@](N)(C#N)CO

| bond | length (Å) |
| --- | --- |
| C1-S2 | 1.764 |
| S2=O3 | 1.431 |
| S2=O4 | 1.436 |
| S2-C5 | 1.791 |
| C5-C6 | 1.530 |
| C6-N7 | 1.445 |
| C6-C8 | 1.487 |
| C8#N9 | 1.158 |
| C6-C10 | 1.539 |
| C10-O11 | 1.407 |

| angle | value (degrees) |
| --- | --- |
| C1-S2-O3 | 107.8 |
| C1-S2-O4 | 108.0 |
| C1-S2-C5 | 105.3 |
| O3-S2-O4 | 120.3 |
| O3-S2-C5 | 106.2 |
| O4-S2-C5 | 108.3 |
| S2-C5-C6 | 116.8 |
| C5-C6-N7 | 110.2 |
| C5-C6-C8 | 110.8 |
| C5-C6-C10 | 108.1 |
| N7-C6-C8 | 113.5 |
| N7-C6-C10 | 107.9 |
| C8-C6-C10 | 106.1 |
| C6-C8-N9 | 176.6 |

COC(=C=O)CCCl

| bond | length (Å) |
| --- | --- |
| C1-O2 | 1.426 |
| O2-C3 | 1.386 |
| C3=C4 | 1.323 |
| C4=O5 | 1.165 |
| C3-C6 | 1.496 |
| C6-C7 | 1.519 |
| C7-Cl8 | 1.786 |

| angle | value (degrees) |
| --- | --- |
| C1-O2-C3 | 112.6 |
| O2-C3-C4 | 117.6 |
| O2-C3-C6 | 119.7 |
| C4-C3-C6 | 122.6 |
| C3-C4-O5 | 179.4 |
| C3-C6-C7 | 110.6 |
| C6-C7-Cl8 | 110.5 |

C#C[C@@H](N)C(=O)NCC=C

| bond | length (Å) |
| --- | --- |
| C1#C2 | 1.205 |
| C2-C3 | 1.463 |
| C3-N4 | 1.456 |
| C3-C5 | 1.545 |
| C5=O6 | 1.219 |
| C5-N7 | 1.348 |
| N7-C8 | 1.452 |
| C8-C9 | 1.496 |
| C9=C10 | 1.331 |

| angle | value (degrees) |
| --- | --- |
| C1-C2-C3 | 178.1 |
| C2-C3-N4 | 110.9 |
| C2-C3-C5 | 113.1 |
| N4-C3-C5 | 112.2 |
| C3-C5-O6 | 119.1 |
| C3-C5-N7 | 116.6 |
| O6-C5-N7 | 124.2 |
| C5-N7-C8 | 122.4 |
| N7-C8-C9 | 110.9 |
| C8-C9-C10 | 123.5 |

C[C@@](Cl)(Oc1cnc[nH]1)n1nnc(C(=O)O)n1

| bond | length (Å) |
| --- | --- |
| C1-C2 | 1.507 |
| C2-Cl3 | 1.780 |
| C2-O4 | 1.391 |
| O4-C5 | 1.367 |
| C5:C6 | 1.362 |
| C6:N7 | 1.376 |
| N7:C8 | 1.312 |
| C8:N9 | 1.359 |
| C2-N10 | 1.476 |
| N10:N11 | 1.329 |
| N11:N12 | 1.303 |
| N12:C13 | 1.351 |
| C13-C14 | 1.482 |
| C14=O15 | 1.196 |
| C14-O16 | 1.344 |
| C13:N17 | 1.325 |
| N9:C5 | 1.369 |
| N17:N10 | 1.317 |

| angle | value (degrees) |
| --- | --- |
| C1-C2-Cl3 | 110.7 |
| C1-C2-O4 | 108.3 |
| C1-C2-N10 | 109.9 |
| Cl3-C2-O4 | 112.6 |
| Cl3-C2-N10 | 106.9 |
| O4-C2-N10 | 108.5 |
| C2-O4-C5 | 121.2 |
| O4-C5-C6 | 129.5 |
| O4-C5-N9 | 123.3 |
| C6-C5-N9 | 107.0 |
| C5-C6-N7 | 109.4 |
| C6-N7-C8 | 105.5 |
| N7-C8-N9 | 112.2 |
| C8-N9-C5 | 105.9 |

C=C(C)COC(=O)CCF

| bond | length (Å) |
| --- | --- |
| C1=C2 | 1.333 |
| C2-C3 | 1.498 |
| C2-C4 | 1.494 |
| C4-O5 | 1.444 |
| O5-C6 | 1.339 |
| C6=O7 | 1.204 |
| C6-C8 | 1.508 |
| C8-C9 | 1.507 |
| C9-F10 | 1.388 |

| angle | value (degrees) |
| --- | --- |
| C1-C2-C3 | 123.3 |
| C1-C2-C4 | 120.2 |
| C3-C2-C4 | 116.4 |
| C2-C4-O5 | 107.8 |
| C4-O5-C6 | 114.7 |
| O5-C6-O7 | 124.0 |
| O5-C6-C8 | 111.5 |
| O7-C6-C8 | 124.4 |
| C6-C8-C9 | 111.4 |
| C8-C9-F10 | 109.1 |